**Calculated reaction enthalpies from bond strengths (gas phase, 298.15 K, bond dissociation enthalpies in kcal/mol, ±0.5 kcal/mol)**

[O-][N+]#CO + methane (C) -> COC#[N+][O-] + hydrogen ([H][H])
Broken: O-H in [O-][N+]#CO 56.7, C-H in methane (C) 104.7
Formed: O-C in COC#[N+][O-] 33.8, H-H in hydrogen ([H][H]) 104.1
ΔH = 161.4 - 137.9 = 23.5 kcal/mol

CCCCc1ccccc1 + chlorine (ClCl) -> CCCCc1ccccc1Cl + hydrogen chloride (Cl)
Broken: C-H in CCCCc1ccccc1 112.4, Cl-Cl in chlorine (ClCl) 57.8
Formed: C-Cl in CCCCc1ccccc1Cl 97.4, H-Cl in hydrogen chloride (Cl) 103.0
ΔH = 170.2 - 200.4 = -30.2 kcal/mol